Deprotonation enthalpies of O=C1CCCC1CCl, computed (gas phase, 298.15 K, ±0.02 eV)

| ion formed | atom | deprotonation enthalpy (eV) |
| --- | --- | --- |
| O=C1[CH-]CCC1CCl | C | 15.529 |